**Computed enthalpies of homolysis of Cc1cccc(C=CCc2ccccc2)c1 (gas phase, 298.15 K, machine-learned potential, ±0.6 kcal/mol)**

| bond | radicals formed | enthalpy of homolysis (kcal/mol) |
| --- | --- | --- |
| C-C | methyl radical ([CH3]) + [c]1cccc(C=CCc2ccccc2)c1 | 103.0 |
| C-C | Cc1c[c]ccc1 + [CH]=CCc1ccccc1 | 116.9 |
| C-C | [CH]=Cc1cccc(C)c1 + benzyl radical ([CH2]c1ccccc1) | 89.0 |
| C-C | [CH2]C=Cc1cccc(C)c1 + phenyl radical ([c]1ccccc1) | 83.8 |
| C-H | [CH2]c1cccc(C=CCc2ccccc2)c1 + hydrogen atom ([H]) | 89.5 |
| C-H | Cc1[c]ccc(C=CCc2ccccc2)c1 + hydrogen atom ([H]) | 112.8 |
| C-H | Cc1c[c]cc(C=CCc2ccccc2)c1 + hydrogen atom ([H]) | 112.4 |
| C-H | Cc1cc[c]c(C=CCc2ccccc2)c1 + hydrogen atom ([H]) | 112.1 |
| C-H | Cc1cccc([C]=CCc2ccccc2)c1 + hydrogen atom ([H]) | 103.9 |
| C-H | Cc1cccc(C=[C]Cc2ccccc2)c1 + hydrogen atom ([H]) | 107.8 |
| C-H | Cc1cccc(C=C[CH]c2ccccc2)c1 + hydrogen atom ([H]) | 78.0 |
| C-H | Cc1cccc(C=CCc2[c]cccc2)c1 + hydrogen atom ([H]) | 112.7 |
| C-H | Cc1cccc(C=CCc2c[c]ccc2)c1 + hydrogen atom ([H]) | 112.4 |
| C-H | Cc1cccc(C=CCc2cc[c]cc2)c1 + hydrogen atom ([H]) | 112.8 |
| C-H | Cc1[c]c(C=CCc2ccccc2)ccc1 + hydrogen atom ([H]) | 112.0 |